# Reaction thermochemistry (computed, isolated molecules, 298.15 K, from a machine-learned potential, ±0.6 kcal/mol)

reaction: type | ΔH (kcal/mol) | Gibbs energy of reaction (kcal/mol) | log10 K
O=C(C=CCO)C[N+](=O)[O-] + C#N (hydrogen cyanide) → N#CC(O)(C=CCO)C[N+](=O)[O-]: addition of hydrogen cyanide to the carbonyl group | -9.4 | 2.4 | -1.8
O=C(C=CCO)C[N+](=O)[O-] + Br (hydrogen bromide) → O=C(CC(Br)CO)C[N+](=O)[O-]: addition of hydrogen bromide to the C=C bond | -17.4 | -6.0 | 4.4
C#CCSc1snc(Br)c1F + ClCl (chlorine) → C#CC(Cl)Sc1snc(Br)c1F + Cl (hydrogen chloride): chlorination of a saturated carbon | -24.3 | -23.4 | 17.2
C#CCSc1snc(Br)c1F + [H][H] (hydrogen) → C=CCSc1snc(Br)c1F: hydrogenation of the C#C bond to C=C | -43.6 | -34.5 | 25.3
Sc1nnco1 + O[N+](=O)[O-] (nitric acid) → O=[N+]([O-])c1nnc(S)o1 + O (water): nitration of the aromatic ring with nitric acid | -15.4 | -14.3 | 10.5
Sc1nnco1 + ClCl (chlorine) → Sc1nnc(Cl)o1 + Cl (hydrogen chloride): chlorination of the aromatic ring | -24.1 | -23.7 | 17.3